## Calculated effects of one substituent (isolated molecules, 298.15 K, ±2 kJ/mol)

### Bond dissociation enthalpy

substituent     molecule                            product                                      bond dissociation enthalpy (kJ/mol)
chloro          O=C1CC([N+](=O)[O-])CCN1Cl          O=C1CC([N+](=O)[O-])C[CH]N1Cl + [H]          392
methylsulfonyl  CS(=O)(=O)N1CCC([N+](=O)[O-])CC1=O  CS(=O)(=O)N1[CH]CC([N+](=O)[O-])CC1=O + [H]  393
H               O=C1CC([N+](=O)[O-])CCN1            O=C1CC([N+](=O)[O-])C[CH]N1 + [H]            383
isopropyl       CC(C)N1CCC([N+](=O)[O-])CC1=O       CC(C)N1[CH]CC([N+](=O)[O-])CC1=O + [H]       379
tert-butyl      CC(C)(C)N1CCC([N+](=O)[O-])CC1=O    CC(C)(C)N1[CH]CC([N+](=O)[O-])CC1=O + [H]    378

substituent  molecule                  product                          bond dissociation enthalpy (kJ/mol)
methylthio   C=CCC(C=C)OC(=O)CSC       C=CCC(C=C)O[C]=O + [CH2]SC       355
acetyl       C=CCC(C=C)OC(=O)CC(C)=O   C=CCC(C=C)O[C]=O + [CH2]C(C)=O   360
H            C=CCC(C=C)OC(C)=O         C=CCC(C=C)O[C]=O + [CH3]         394
methoxy      C=CCC(C=C)OC(=O)COC       C=CCC(C=C)O[C]=O + [CH2]OC       366
2-thienyl    C=CCC(C=C)OC(=O)Cc1cccs1  C=CCC(C=C)O[C]=O + [CH2]c1cccs1  329

### Deprotonation enthalpy

substituent      molecule              product                   deprotonation enthalpy (kJ/mol)
carbamoyl        CS(=O)(=O)CSCC(N)=O   CS(=O)(=O)CS[CH-]C(N)=O   1460
carboxy          CS(=O)(=O)CSCC(=O)O   CS(=O)(=O)CS[CH-]C(=O)O   1433
methoxycarbonyl  COC(=O)CSCS(C)(=O)=O  COC(=O)[CH-]SCS(C)(=O)=O  1446
cyano            CS(=O)(=O)CSCC#N      CS(=O)(=O)CS[CH-]C#N      1433
acetyl           CC(=O)CSCS(C)(=O)=O   CC(=O)[CH-]SCS(C)(=O)=O   1430